# Conformers (computed, gas phase, atoms numbered as in the SMILES, hydrogens last, machine-learned potential, ±0.4 kJ/mol)

## COC(=O)c1ccncc1NC(=O)Nc1nnn[nH]1

conformer	shape	energy above the lowest (kJ/mol)
1	C1-O2-C3-O4 0°; O2-C3-C5-C6 1°; C9-C10-N11-C12 0°; C10-N11-C12-O13 0°; N11-C12-N14-C15 -180°; hydrogen bond N11-H···O4 1.80 Å; hydrogen bond N19-H···O13 2.13 Å	0.0
2	C1-O2-C3-O4 0°; O2-C3-C5-C6 -15°; C9-C10-N11-C12 44°; C10-N11-C12-O13 -179°; N11-C12-N14-C15 179°; hydrogen bond N11-H···O4 1.95 Å; hydrogen bond N19-H···O13 2.11 Å	15.8
3	C1-O2-C3-O4 0°; O2-C3-C5-C6 -178°; C9-C10-N11-C12 -3°; C10-N11-C12-O13 2°; N11-C12-N14-C15 -180°; hydrogen bond N19-H···O13 2.14 Å	18.0
4	C1-O2-C3-O4 1°; O2-C3-C5-C6 -163°; C9-C10-N11-C12 -55°; C10-N11-C12-O13 -175°; N11-C12-N14-C15 -180°; hydrogen bond N19-H···O13 2.11 Å	23.6
5	C1-O2-C3-O4 1°; O2-C3-C5-C6 3°; C9-C10-N11-C12 6°; C10-N11-C12-O13 -9°; N11-C12-N14-C15 -31°; hydrogen bond N11-H···O4 1.87 Å; hydrogen bond N19-H···O4 1.93 Å	25.1

## COC(=O)c1ccncc1NN

conformer	shape	energy above the lowest (kJ/mol)
1	C1-O2-C3-O4 0°; O2-C3-C5-C6 4°; C9-C10-N11-N12 17°; C10-N11-N12-H20 -138°; hydrogen bond N11-H···O4 1.92 Å	0.0
2	C1-O2-C3-O4 1°; O2-C3-C5-C6 -176°; C9-C10-N11-N12 20°; C10-N11-N12-H20 40°	10.5
3	C1-O2-C3-O4 -1°; O2-C3-C5-C6 170°; C9-C10-N11-N12 -20°; C10-N11-N12-H20 142°	13.3
4	C1-O2-C3-O4 -2°; O2-C3-C5-C6 -24°; C9-C10-N11-N12 138°; C10-N11-N12-H20 -33°; hydrogen bond N12-H···O4 2.04 Å	20.8